Calculated positions (Å) and forces (eV/Å, ±0.009), distorted molecules. Atoms in the order of the SMILES, hydrogens last

C[Si](C)(C)O/C=C/CCl:

Energy above the relaxed shape: 0.989 eV

{"atoms": ["C", "Si", "C", "C", "O", "C", "C", "C", "Cl", "H", "H", "H", "H", "H", "H", "H", "H", "H", "H", "H", "H", "H"],
 "positions": [[-2.076, 0.482, -0.388], [-0.884, -0.353, 0.772], [0.033, 0.891, 1.803], [-1.77, -1.586, 1.836], [0.203, -1.287, -0.083], [1.194, -0.896, -0.906], [1.376, 0.319, -1.432], [2.53, 0.597, -2.318], [3.694, 1.737, -1.536], [-2.882, 0.949, 0.181], [-1.605, 1.257, -0.989], [-2.526, -0.243, -1.067], [0.723, 0.392, 2.485], [0.612, 1.588, 1.197], [-0.879, 1.648, 2.582], [-2.532, -1.098, 2.444], [-1.074, -2.091, 2.506], [-2.261, -2.344, 1.226], [1.882, -1.703, -1.135], [0.702, 1.136, -1.213], [2.24, 1.084, -3.243], [3.09, -0.306, -2.543]],
 "forces": [[0.018, -0.025, 0.008], [-0.326, 0.065, 0.102], [-2.351, 1.925, 1.986], [0.007, 0.017, -0.011], [0.028, 0.045, 0.052], [0.042, -0.016, -0.029], [-0.013, 0.008, 0.005], [-0.005, 0.03, 0.017], [-0.005, -0.008, -0.008], [0.01, 0.004, 0.01], [0.003, 0.021, -0.016], [0.001, -0.013, -0.012], [-0.155, 0.155, 0.204], [-0.155, 0.206, 0.151], [2.877, -2.388, -2.448], [0.014, 0.008, -0.003], [0.003, -0.009, 0.01], [0.002, -0.013, -0.011], [-0.011, 0.009, 0.002], [0.008, -0.001, -0.001], [-0.002, -0.006, 0.001], [0.01, -0.016, -0.007]]}

CSCC(=O)CC(N)=O:

Energy above the relaxed shape: 1.183 eV

{"atoms": ["C", "S", "C", "C", "O", "C", "C", "N", "O", "H", "H", "H", "H", "H", "H", "H", "H", "H"],
 "positions": [[2.675, 0.217, 0.359], [1.979, -0.67, -1.041], [0.758, 0.491, -1.554], [-0.367, 0.549, -0.532], [-0.339, 1.41, 0.29], [-1.429, -0.456, -0.576], [-1.929, -1.059, 0.77], [-1.986, -0.103, 1.804], [-2.277, -2.158, 0.909], [1.854, 0.471, 1.092], [3.423, -0.384, 0.884], [3.165, 1.186, -0.073], [0.386, 0.143, -2.534], [1.144, 1.472, -1.754], [-2.326, -0.181, -1.028], [-0.945, -1.409, -1.155], [-1.584, 0.739, 1.689], [-2.39, -0.434, 2.556]],
 "forces": [[-0.083, 2.081, 0.043], [0.689, -0.89, 0.229], [-1.297, -0.193, -1.021], [0.594, 0.091, -1.455], [0.147, 1.807, 1.659], [2.008, -5.071, -0.058], [1.729, 5.715, 0.653], [0.582, -3.029, -5.355], [-1.278, -3.956, 0.118], [0.982, -0.078, -0.791], [-0.153, 0.009, -0.396], [-0.847, -1.671, 1.122], [0.065, -0.169, 0.461], [0.371, 0.568, 0.346], [-1.207, 0.846, -1.261], [-1.519, 2.152, 1.149], [1.389, 3.236, -0.209], [-2.17, -1.448, 4.766]]}

CO/C(CC(F)F)=N\CC(N)=O:

Energy above the relaxed shape: 1.973 eV

{"atoms": ["C", "O", "C", "C", "C", "F", "F", "N", "C", "C", "N", "O", "H", "H", "H", "H", "H", "H", "H", "H", "H", "H"],
 "positions": [[0.77, -2.644, -1.201], [-0.168, -1.639, -0.686], [0.236, -0.444, -0.36], [1.603, 0.098, -0.871], [1.965, 1.49, -0.322], [3.099, 1.904, -0.898], [2.062, 1.514, 0.967], [-0.625, 0.394, 0.186], [-1.882, -0.032, 0.504], [-2.594, 0.736, 1.513], [-1.908, 1.867, 1.981], [-3.779, 0.546, 1.855], [1.255, -2.197, -2.199], [0.385, -3.524, -1.46], [1.627, -2.772, -0.572], [2.388, -0.599, -0.355], [1.709, 0.039, -1.896], [1.163, 2.158, -0.657], [-1.796, -1.064, 0.894], [-2.5, -0.141, -0.426], [-2.294, 2.41, 2.603], [-0.873, 2.009, 1.59]],
 "forces": [[3.076, 5.927, -1.868], [0.094, -3.389, -0.636], [-0.966, 4.297, 0.14], [0.946, -1.827, 5.054], [-2.791, -0.428, -3.213], [1.035, 0.079, -0.023], [0.576, -0.084, 2.142], [5.042, 0.126, -1.572], [-1.708, -3.562, -0.826], [-2.26, 3.63, 1.924], [5.156, -4.805, -5.866], [2.182, -0.367, -0.626], [-1.148, -0.969, 1.934], [-2.487, -3.135, -0.505], [0.136, -0.085, 0.799], [-1.016, 1.004, -1.224], [0.118, -0.034, -2.111], [0.212, 0.282, 0.368], [-0.556, 0.118, -0.045], [0.135, 0.217, 0.845], [-2.393, 3.404, 3.921], [-3.382, -0.397, 1.387]]}

C=C(/C=C/c1ccc(F)cc1)S(C)(=O)=O:

Energy above the relaxed shape: 1.510 eV

{"atoms": ["C", "C", "C", "C", "C", "C", "C", "C", "F", "C", "C", "S", "C", "O", "O", "H", "H", "H", "H", "H", "H", "H", "H", "H", "H", "H"],
 "positions": [[0.908, 2.94, -1.812], [0.977, 2.079, -0.779], [0.244, 0.781, -0.853], [0.306, -0.26, 0.044], [-0.36, -1.504, -0.043], [-1.539, -1.64, -0.943], [-2.217, -2.912, -0.995], [-1.809, -3.886, -0.157], [-2.433, -5.016, -0.15], [-0.723, -3.742, 0.692], [-0.066, -2.528, 0.741], [1.833, 2.554, 0.705], [0.63, 2.778, 1.814], [2.701, 1.387, 1.052], [2.463, 3.759, 0.362], [1.498, 3.84, -1.698], [0.412, 2.714, -2.701], [-0.455, 0.772, -1.71], [1.083, -0.228, 0.788], [-1.838, -0.911, -1.505], [-3.029, -3.021, -1.613], [-0.418, -4.605, 1.27], [0.806, -2.399, 1.417], [-0.082, 3.569, 1.581], [0.032, 1.877, 2.027], [1.104, 3.049, 2.804]],
 "forces": [[1.575, 0.397, 2.128], [-1.479, -1.307, -0.31], [-0.202, -0.027, 0.716], [1.361, 2.04, -1.214], [-4.7, 1.62, -3.83], [2.816, -6.288, 4.459], [2.074, 4.033, 0.421], [1.889, 0.487, 1.099], [-1.243, -2.198, -0.08], [-0.371, -0.515, -0.06], [2.291, -2.102, 2.471], [3.473, -4.73, -2.928], [-2.283, 0.335, 4.098], [-2.139, 2.479, 0.026], [0.854, 2.236, 0.382], [-0.285, 0.186, -0.338], [-0.691, -0.351, -1.2], [0.421, -0.279, 0.526], [0.119, 0.306, 0.328], [-1.656, 4.178, -3.16], [-1.745, -0.384, -1.308], [-0.018, 0.214, 0.112], [-0.691, -0.302, -0.387], [0.36, 0.095, -0.423], [0.506, 0.101, -0.424], [-0.239, -0.224, -1.103]]}